**Reaction thermochemistry (calculated, isolated molecules, 298.15 K, ±0.8 kcal/mol)**

reaction,type,ΔH (kcal/mol)
N#CCCC(=C=O)c1ccc([N+](=O)[O-])cc1 + water (O) = NC(=O)CCC(=C=O)c1ccc([N+](=O)[O-])cc1,addition of water to the C≡N bond,-19.9
CC(C)c1cnc(C(C)C)cn1 + chlorine (ClCl) = CC(C)c1cnc(C(C)C)c(Cl)n1 + hydrogen chloride (Cl),chlorination of the aromatic ring,-30.3
O=[N+]([O-])c1ccccc1Cl + nitric acid (O[N+](=O)[O-]) = O=[N+]([O-])c1ccc(Cl)c([N+](=O)[O-])c1 + water (O),nitration of the aromatic ring with nitric acid,-26.8
NCC1CCC(F)CC1 + methane (C) = CC1CCC(F)CC1 + methylamine (CN),exchange of groups with methane,4.2
O=C(O)CC(=O)Cc1cccs1 + chlorine (ClCl) = O=C(O)C(Cl)C(=O)Cc1cccs1 + hydrogen chloride (Cl),chlorination of a saturated carbon,-22.0
CC(=O)CC(=O)c1cccc(S)c1 + hydroxylamine (NO) = CC(=O)CC(=NO)c1cccc(S)c1 + water (O),oxime formation,-11.0